## Reaction enthalpies from bond strengths (computed, gas phase, 298.15 K, bond dissociation enthalpies in kJ/mol, ±2 kJ/mol)

C=CC1COC(C=C)C1 + hydrogen ([H][H]) → ethylene (C=C) + C=CC1CCOC1
Broken: C-C in C=CC1COC(C=C)C1 401, H-H in hydrogen ([H][H]) 435
Formed: C-H in ethylene (C=C) 462, C-H in C=CC1CCOC1 391
ΔH = 836 - 853 = -17 kJ/mol

C=CC1COC(Cc2ccccc2)C1 + hydrogen fluoride (F) → C=CF + c1ccc(CC2CCCO2)cc1
Broken: C-C in C=CC1COC(Cc2ccccc2)C1 417, F-H in hydrogen fluoride (F) 570
Formed: C-F in C=CF 519, C-H in c1ccc(CC2CCCO2)cc1 412
ΔH = 987 - 931 = 56 kJ/mol

CC(=O)C1CC(Br)CO1 + hydrogen sulfide (S) → SC1CC(Br)CO1 + acetaldehyde (CC=O)
Broken: C-C in CC(=O)C1CC(Br)CO1 332, S-H in hydrogen sulfide (S) 380
Formed: C-S in SC1CC(Br)CO1 299, C-H in acetaldehyde (CC=O) 373
ΔH = 712 - 672 = 40 kJ/mol

CC(=O)C1CC(C#N)CO1 + ammonia (N) → N#CN + CC(=O)C1CCCO1
Broken: C-C in CC(=O)C1CC(C#N)CO1 492, N-H in ammonia (N) 449
Formed: C-N in N#CN 489, C-H in CC(=O)C1CCCO1 411
ΔH = 941 - 900 = 41 kJ/mol